**Computed vibrations of NCc1ccncc1-c1ccccc1, C12H12N2 (isolated molecules, harmonic)**

Harmonic vibrations (cm^-1): 44, 64, 92, 98, 152, 240, 262, 291, 326, 336, 404, 414, 486, 543, 559, 614, 628, 651, 715, 743, 767, 785, 822, 852, 864, 893, 917, 936, 955, 992, 996, 1008, 1013, 1024, 1054, 1092, 1097, 1111, 1150, 1174, 1195, 1199, 1237, 1262, 1294, 1310, 1339, 1354, 1378, 1396, 1434, 1478, 1496, 1516, 1540, 1602, 1624, 1636, 1653, 1666, 3062, 3109, 3162, 3170, 3178, 3182, 3187, 3192, 3200, 3210, 3497, 3581
Zero-point energy: 565.3 kJ/mol
Entropy at 298.15 K (vibrations below 60 cm^-1 counted as 60): 447.9 J/(mol K)
Rotational constants (GHz): 1.288, 0.508, 0.421